**Geometry (calculated, isolated molecules, Å, at the energy minimum)**

28
C8H15N3O2
H -1.4577 1.5518 0.8464
H 1.1419 -2.2086 1.1438
H -0.2928 0.9207 -1.8858
N -0.0803 -0.5992 1.0831
H 0.9673 -2.3057 -0.8153
N 1.5546 0.5768 -0.2214
O 0.2107 2.5299 0.0664
C 1.2764 1.7713 0.5768
C 0.4340 -1.4459 -1.2210
H -1.0345 -0.9315 1.0803
H 0.1763 1.8617 2.5395
C 0.3664 -0.2480 -0.2775
O 1.9478 0.8987 2.6980
H -1.1858 -2.0909 -2.5380
C -1.0146 1.8141 -0.1178
C -1.8301 -0.4304 -1.2434
C -0.7301 0.5837 -0.9434
H -2.4362 -0.1283 -2.0947
H -2.5117 -0.5420 -0.3977
C -1.0521 -1.7512 -1.5136
H 2.1517 2.4192 0.5141
N 0.6977 -1.5571 1.7815
H 1.4247 -1.0568 2.2830
H 2.3285 0.0842 0.2133
H -1.4143 -2.5485 -0.8662
H 0.9582 -1.1356 -2.1241
C 1.0824 1.4587 2.0607
H -1.6785 2.5092 -0.6271

Structure: NN[C@@]12CCC[C@H]1CO[C@@H](C=O)N2

28
C8H15N3O2
H -1.1254 2.9376 0.6943
H 3.1868 1.4241 -0.1380
H -0.5882 -0.1579 -2.0148
C -2.4325 -1.8352 -1.7075
H 1.4164 -1.0601 -0.6193
C 2.2178 1.3680 0.3546
H 2.9681 -0.5552 1.1499
C -1.6162 -1.1822 -0.6065
O -2.4371 -1.4475 -2.8467
C 0.9628 -0.6859 0.3045
H -1.9467 1.8401 -0.2064
H 1.4054 1.1179 -1.6655
H -2.9965 -2.7261 -1.3924
H 0.6625 2.4518 -0.7884
C 0.1494 -1.8356 0.8520
O -0.7709 -2.2449 -0.1634
C 1.0704 1.4488 -0.6809
N -0.9605 -0.0024 -1.0860
H -1.0493 0.3557 1.5871
N -1.5786 2.0350 0.7216
C 2.0437 0.0188 1.1116
C 0.0503 0.4595 -0.1383
H 1.7130 0.1979 2.1329
H 2.1573 2.1994 1.0520
H -2.2840 -0.9061 0.2211
H -0.3942 -1.5676 1.7663
N -0.5836 1.0613 1.0352
H 0.7598 -2.7089 1.0710

Structure: NN[C@@]12CCC[C@H]1CO[C@H](C=O)N2

35
C11H21ClN2
H 2.3025 -0.9702 0.6012
C 1.0495 -2.6129 1.0727
C -0.8146 1.8742 -2.2757
C -0.8976 -1.0675 1.5132
H 1.7504 -0.4607 -2.2167
H -0.3533 2.4816 1.9391
C -0.3141 -0.0121 0.5670
H 1.1456 1.4064 0.6967
N -0.0335 1.5975 2.3226
H -0.2609 2.7427 -2.6389
H -1.6138 -1.6720 0.9525
H 0.8268 -1.3503 2.7509
C -0.0576 0.5979 -2.6522
H -1.4432 -0.5584 2.3070
C -1.0827 2.0709 -0.7827
H 1.8642 -3.1641 1.5354
C 0.4797 -0.7402 -0.5355
C 1.0219 0.1405 -1.6684
H -1.7657 1.8768 -2.8121
C -1.4818 0.8146 -0.0065
H -1.8686 2.8207 -0.6763
H 0.6365 1.7999 3.0504
H 2.1211 -2.1269 -0.7200
H -0.7658 -0.2255 -2.7710
N 0.6339 0.8093 1.3353
C 1.5858 -1.6031 0.0728
H -2.1078 1.1028 0.8401
H -0.1974 2.5153 -0.3193
H 0.3900 0.7489 -3.6359
H -0.2791 -2.7250 2.7555
H 1.5832 0.9988 -1.2848
Cl 0.1047 -3.8870 0.1958
H -0.2334 -1.4264 -1.0035
C 0.1725 -1.9601 2.1246
H -2.0974 0.1635 -0.6334

Structure: NN[C@@]12CCCCC[C@H]1C[C@H](Cl)CC2

35
C10H21N3O
H 2.3430 -1.2307 0.1394
C -0.5145 -0.1635 0.9770
C -1.2497 -2.6779 -0.6861
H 1.5717 1.3493 -1.3107
N -0.8613 0.8408 -1.3022
C -1.9152 -2.3098 0.6334
C 2.0243 -0.7088 -0.7637
H 2.3977 3.2894 1.7262
C 1.7846 2.8619 0.9330
H 0.4136 -1.0221 -2.2139
C -1.8956 -0.8242 0.9825
H -1.6108 2.6724 -1.4368
H 0.6823 -3.1547 -1.1482
H 0.1890 -0.7992 1.5191
O 0.4419 3.0970 1.3019
H -2.9527 -2.6536 0.6140
H 2.0303 3.3954 0.0062
C 0.6005 -1.1428 -1.1384
H -1.4033 -2.8676 1.4200
N 0.1895 -2.4367 -0.6353
H -0.1233 2.8147 0.5632
H 3.2144 1.3162 0.6446
N -1.3274 2.0489 -0.6941
H -1.7254 -2.1381 -1.5200
H -2.3297 -0.7028 1.9767
H -0.5607 0.7824 1.5192
H -1.6487 0.2386 -1.5225
C 2.1281 1.3898 0.7670
C 0.0476 0.1140 -0.4151
H 1.8825 0.8549 1.6873
C 1.4972 0.7039 -0.4327
H -1.4134 -3.7401 -0.8712
H -2.5695 -0.2898 0.3028
H 2.7980 -0.7914 -1.5241
H -2.1347 1.8842 -0.0985

Structure: NN[C@@]12CCCCN[C@@H]1C[C@@H]2CCO

35
C10H21N3O
C -0.3734 0.2710 -1.2677
H -2.1660 -2.1862 2.0357
C -0.1626 0.1594 0.2391
H -2.1120 -0.4826 2.4288
H 2.7327 -1.4988 0.3810
O -3.4044 0.4277 0.3323
H -4.1483 -1.2803 1.1266
H -3.0848 -1.5266 -0.2566
C 0.5808 -1.1516 1.7973
C -0.6911 -1.1395 0.9240
H 3.6785 -0.6675 -1.4196
H 1.0753 -2.1103 1.9469
H 0.9742 1.9502 -1.6166
C 0.6960 1.0041 -2.0855
C -3.2248 -0.9373 0.6581
H 0.4199 -0.6827 2.7685
H 3.1245 0.8210 -0.6563
H 2.5872 0.7249 -3.0570
C 1.2562 -0.1998 0.7903
H 0.8641 2.4630 0.5452
H 1.6750 -0.7605 -2.8187
H 1.8017 0.6535 1.2231
N 2.0688 -0.9485 -0.1466
H -0.6966 1.1629 1.9380
C 2.7854 -0.1220 -1.1137
H -2.5746 0.8976 0.5184
N -0.7481 1.3107 0.9379
N -0.1334 2.5769 0.7016
H -1.3469 0.7419 -1.4223
C 1.9544 0.1850 -2.3482
H 0.2546 1.2653 -3.0494
H -0.5304 2.9510 -0.1491
H -0.6249 -1.9408 0.1875
H -0.4544 -0.7404 -1.6706
C -2.0526 -1.1909 1.5975

Structure: NN[C@@]12CCCCN[C@@H]1C[C@H]2CCO

35
C10H21N3O
C -2.1585 0.3205 1.4092
C -1.3628 0.9517 2.5637
H -3.0466 -0.1606 1.8225
H -1.4675 -1.7008 0.9886
H -0.4874 1.6280 -0.3307
H -1.9560 -0.7834 -0.4211
O 1.4858 -1.8199 -3.6588
H 1.2020 2.6745 1.2046
H -0.1764 2.6577 3.1023
N 0.8060 -0.9228 1.4279
C 1.4499 0.8120 -0.8302
C 0.0344 -0.3614 0.3199
H -0.7411 0.2034 3.0531
H -2.5317 1.1322 0.7770
N 0.6943 1.8245 1.4173
H -0.7935 -1.4751 -2.2332
H -0.0190 -0.6240 -4.4387
H 1.4226 -1.4157 -1.0888
H -2.0837 1.3153 3.2996
H 2.4249 0.7057 -0.3561
H 1.5457 1.4765 -1.6882
H 1.9045 -2.4827 0.7239
C 0.7535 -0.5583 -1.0583
H 0.9194 -2.5935 -3.6300
H -0.7886 0.2768 -2.3256
H -1.1434 2.8694 1.6380
C -0.1363 -0.6014 -2.2871
C 0.6580 -0.6674 -3.5808
H 1.3383 0.1803 -3.6541
C -1.4278 -0.7120 0.5312
C 0.3535 1.1456 0.1903
H 1.6631 -0.3990 1.5573
C -0.5040 2.1608 2.1883
N 1.0395 -2.3166 1.2275
H 1.1290 -2.7403 2.1397

Structure: NN[C@@]12CCCCN[C@H]1C[C@@H]2CCO